Proton affinities, computed (isolated molecules, 298.15 K, machine-learned potential, ±2 kJ/mol)

CN(C)COc1cccc(Cc2ccccc2)c1:

ion formed: atom, proton affinity (kJ/mol)
- C[NH+](C)COc1cccc(Cc2ccccc2)c1: N, 970

CN(C)COc1cccc(F)c1:

- C[NH+](C)COc1cccc(F)c1: N, 930

CN(C)COc1cccc(N(C)C)c1:

- CN(C)c1cccc(OC[NH+](C)C)c1: N, 965
- CN(C)COc1cccc([NH+](C)C)c1: N, 956

CN(C)COc1cccc([N+](=O)[O-])c1:

- C[NH+](C)COc1cccc([N+](=O)[O-])c1: N, 917

CN(C)c1cccc(OCBr)c1:

- C[NH+](C)c1cccc(OCBr)c1: N, 938
- CN(C)c1cccc([OH+]CBr)c1: O, 783

CN(C)c1cccc(OCC(=O)O)c1:

- C[NH+](C)c1cccc(OCC(=O)O)c1: N, 950
- CN(C)c1cccc(OCC(O)=[OH+])c1: O, 842
- CN(C)c1cccc([OH+]CC(=O)O)c1: O, 833

CN(C)c1cccc(OCC(F)(F)F)c1:

- C[NH+](C)c1cccc(OCC(F)(F)F)c1: N, 932
- CN(C)c1cccc([OH+]CC(F)(F)F)c1: O, 776

CN(C)c1cccc(OCC(N)=O)c1:

- C[NH+](C)c1cccc(OCC(N)=O)c1: N, 950
- CN(C)c1cccc(OCC(N)=[OH+])c1: O, 887

CN(C)c1cccc(OCC=O)c1:

- C[NH+](C)c1cccc(OCC=O)c1: N, 941
- CN(C)c1cccc([OH+]CC=O)c1: O, 828
- CN(C)c1cccc(OCC=[OH+])c1: O, 818

CN(C)c1cccc(OCCc2ccccc2)c1:

- C[NH+](C)c1cccc(OCCc2ccccc2)c1: N, 966
- CN(C)c1cccc([OH+]CCc2ccccc2)c1: O, 862

CN(C)c1cccc(OCCl)c1:

- C[NH+](C)c1cccc(OCCl)c1: N, 939
- CN(C)c1cccc([OH+]CCl)c1: O, 783

CN(C)c1cccc(OCN)c1:

- C[NH+](C)c1cccc(OCN)c1: N, 953
- CN(C)c1cccc(OC[NH3+])c1: N, 910